# Calculated vibrations (isolated molecules, harmonic)

## CC(C)(C)[C@@H]1c2ccc(N)cc2[C@H](C(F)F)S[C@@H]1C(F)F, C15H19F4NS

Vibrational wavenumbers, cm⁻¹: 45, 51, 66, 70, 89, 98, 114, 132, 162, 182, 194, 238, 257, 270, 278, 286, 291, 308, 324, 329, 340, 361, 373, 382, 396, 410, 415, 440, 456, 479, 533, 560, 567, 578, 586, 635, 659, 695, 735, 765, 796, 815, 832, 840, 867, 890, 907, 950, 956, 969, 972, 991, 1045, 1053, 1057, 1070, 1104, 1104, 1112, 1123, 1134, 1145, 1165, 1187, 1207, 1210, 1237, 1246, 1258, 1270, 1284, 1291, 1321, 1334, 1343, 1364, 1376, 1383, 1394, 1399, 1401, 1417, 1430, 1438, 1471, 1488, 1500, 1509, 1513, 1523, 1541, 1546, 1626, 1656, 1674, 3027, 3029, 3030, 3034, 3040, 3055, 3098, 3100, 3105, 3118, 3119, 3135, 3147, 3149, 3172, 3186, 3189, 3568, 3672
Zero-point energy: 8.794 eV
Entropy at 298.15 K (vibrations below 60 cm^-1 counted as 60): 608.8 J/(mol K)
Rotational constants (GHz): 0.352, 0.233, 0.192

## CC(C)(C)[C@@H]1c2ccc(N)cc2[C@H](C(F)F)S[C@H]1C(F)F, C15H19F4NS

Vibrational wavenumbers, cm⁻¹: 46, 47, 62, 70, 70, 87, 111, 129, 150, 186, 205, 240, 255, 258, 275, 287, 291, 314, 320, 331, 337, 355, 373, 391, 397, 410, 424, 442, 454, 481, 527, 543, 567, 575, 593, 630, 658, 712, 726, 766, 794, 798, 838, 842, 865, 888, 927, 952, 958, 968, 974, 995, 1033, 1048, 1062, 1074, 1086, 1105, 1111, 1119, 1133, 1150, 1152, 1189, 1209, 1226, 1231, 1244, 1266, 1269, 1284, 1292, 1305, 1339, 1346, 1370, 1382, 1383, 1383, 1400, 1401, 1416, 1425, 1429, 1473, 1486, 1499, 1501, 1511, 1521, 1535, 1548, 1626, 1657, 1674, 3023, 3026, 3029, 3032, 3056, 3089, 3095, 3098, 3103, 3107, 3110, 3115, 3132, 3152, 3173, 3186, 3190, 3570, 3673
Zero-point energy: 8.787 eV
Entropy at 298.15 K (vibrations below 60 cm^-1 counted as 60): 612.6 J/(mol K)
Rotational constants (GHz): 0.309, 0.253, 0.219